Computed bond dissociation enthalpy by substituent (gas phase, 298.15 K, ±2 kJ/mol)

substituent  molecule                         product                                  bond dissociation enthalpy (kJ/mol)
methoxy      COCNC(=O)c1cccc(CN)c1            COCNC(=O)c1[c]ccc(CN)c1 + [H]            463.2
amino        NCNC(=O)c1cccc(CN)c1             NCNC(=O)c1[c]ccc(CN)c1 + [H]             463.4
H            CNC(=O)c1cccc(CN)c1              CNC(=O)c1[c]ccc(CN)c1 + [H]              464.7
bromo        NCc1cccc(C(=O)NCBr)c1            NCc1cc[c]c(C(=O)NCBr)c1 + [H]            464.8
ethynyl      C#CCNC(=O)c1cccc(CN)c1           C#CCNC(=O)c1[c]ccc(CN)c1 + [H]           465.7
cyano        N#CCNC(=O)c1cccc(CN)c1           N#CCNC(=O)c1[c]ccc(CN)c1 + [H]           465.8
hydroxy      NCc1cccc(C(=O)NCO)c1             NCc1cc[c]c(C(=O)NCO)c1 + [H]             466.4
nitro        NCc1cccc(C(=O)NC[N+](=O)[O-])c1  NCc1cc[c]c(C(=O)NC[N+](=O)[O-])c1 + [H]  466.8

substituent      molecule                                  product                                    bond dissociation enthalpy (kJ/mol)
tert-butyl       CC(C)(C)c1ccc(C=[N+]=[N-])cc1             CC(C)(C)c1[c]cc(C=[N+]=[N-])cc1 + [H]      465.7
acetyl           CC(=O)c1ccc(C=[N+]=[N-])cc1               CC(=O)c1[c]cc(C=[N+]=[N-])cc1 + [H]        467.9
aminomethyl      [N-]=[N+]=Cc1ccc(CN)cc1                   [N-]=[N+]=Cc1c[c]c(CN)cc1 + [H]            470.4
H                diazomethylbenzene ([N-]=[N+]=Cc1ccccc1)  [N-]=[N+]=Cc1c[c]ccc1 + [H]                471.0
hydroxymethyl    [N-]=[N+]=Cc1ccc(CO)cc1                   [N-]=[N+]=Cc1c[c]c(CO)cc1 + [H]            473.8
trifluoromethyl  [N-]=[N+]=Cc1ccc(C(F)(F)F)cc1             [N-]=[N+]=Cc1c[c]c(C(F)(F)F)cc1 + [H]      477.4
methylsulfonyl   CS(=O)(=O)c1ccc(C=[N+]=[N-])cc1           CS(=O)(=O)c1[c]cc(C=[N+]=[N-])cc1 + [H]    478.7
nitro            [N-]=[N+]=Cc1ccc([N+](=O)[O-])cc1         [N-]=[N+]=Cc1c[c]c([N+](=O)[O-])cc1 + [H]  483.5

substituent      molecule                           product                                  bond dissociation enthalpy (kJ/mol)
trifluoromethyl  CC(C)C(Br)CC(F)(F)F                CC(C)[CH]CC(F)(F)F + [Br]                290.3
tert-butyl       CC(C)C(Br)CC(C)(C)C                CC(C)[CH]CC(C)(C)C + [Br]                290.3
carboxy          CC(C)C(Br)CC(=O)O                  CC(C)[CH]CC(=O)O + [Br]                  296.6
H                CC(C)C(C)Br                        C[CH]C(C)C + [Br]                        299.1
4-nitrophenyl    CC(C)C(Br)Cc1ccc([N+](=O)[O-])cc1  CC(C)[CH]Cc1ccc([N+](=O)[O-])cc1 + [Br]  299.6
methoxymethyl    COCCC(Br)C(C)C                     COCC[CH]C(C)C + [Br]                     305.3